Computed positions (Å), relaxed positions (Å), forces (kJ/mol/Å, ±0.9) and work on the way back, half of force times distance (kJ/mol), distorted molecules. Atoms in the order of the SMILES, hydrogens last

COCCC[C@H](Br)c1ccco1

atom x y z x0 y0 z0 Fx Fy Fz work
C1 0.107 2.868 -1.571 0.117 2.885 -1.564 187.2 9.6 107.6 1.4
O2 0.265 1.651 -0.828 0.231 1.687 -0.833 -136.4 47.7 -99.7 3.4
C3 1.295 1.727 0.087 1.296 1.749 0.096 -62.1 217.6 163.8 3.1
C4 1.466 0.463 0.828 1.423 0.430 0.827 -313.1 -196.7 -37.7 10.0
C5 0.231 0.100 1.786 0.274 0.113 1.784 188.3 24.7 -80.3 4.3
C6 -1.039 -0.237 1.064 -1.019 -0.245 1.065 25.8 -163.3 45.4 0.9
Br7 -2.422 -0.505 2.434 -2.433 -0.513 2.422 -24.3 1.2 11.2 0.1
C8 -0.984 -1.439 0.200 -0.922 -1.440 0.210 91.1 -16.1 15.7 2.9
C9 -1.297 -1.660 -1.107 -1.269 -1.661 -1.084 92.8 -188.1 152.0 3.1
C10 -0.905 -3.048 -1.379 -0.917 -3.020 -1.367 10.6 191.5 201.0 3.8
C11 -0.353 -3.501 -0.217 -0.383 -3.512 -0.223 1.1 -52.3 0.4 0.3
O12 -0.351 -2.532 0.756 -0.371 -2.563 0.750 -64.0 -25.3 -76.7 1.3
H13 -0.694 2.777 -2.241 -0.708 2.764 -2.262 -101.8 -39.9 -81.6 1.8
H14 1.043 3.095 -2.133 1.033 3.094 -2.123 -53.1 -18.0 25.5 0.4
H15 -0.084 3.728 -0.910 -0.092 3.733 -0.906 2.0 -28.1 3.1 -0.1
H16 1.111 2.615 0.836 1.115 2.565 0.809 17.9 -133.0 -101.5 4.7
H17 2.165 1.993 -0.443 2.228 1.975 -0.435 150.6 28.2 -56.9 4.3
H18 1.543 -0.388 0.132 1.538 -0.372 0.094 20.3 34.8 -0.9 0.2
H19 2.329 0.484 1.395 2.348 0.468 1.406 171.3 13.6 123.0 2.2
H20 0.527 -0.726 2.426 0.552 -0.724 2.424 -1.3 -8.0 0.9 0.0
H21 0.078 0.958 2.404 0.084 0.969 2.435 -29.6 51.0 51.6 1.0
H22 -1.365 0.552 0.483 -1.379 0.580 0.461 -72.4 154.8 -98.5 3.8
H23 -1.710 -0.934 -1.719 -1.709 -0.940 -1.747 -69.7 90.7 -113.1 1.3
H24 -1.019 -3.554 -2.272 -1.046 -3.553 -2.291 -15.6 -92.5 -137.0 1.5
H25 0.006 -4.503 0.074 0.014 -4.470 0.053 -15.5 95.8 -17.3 1.7

Sum of the work: 57.4 kJ/mol. Energy above the relaxed shape: 57.4 kJ/mol

COC(=O)[C@H](C=O)/C=C\Oc1ccccc1

atom x y z x0 y0 z0 Fx Fy Fz work
C1 4.021 -2.377 -2.200 4.021 -2.377 -2.200 2.2 -0.1 2.0 0.0
O2 2.847 -2.116 -1.420 2.847 -2.116 -1.420 2.9 -0.6 0.7 0.0
C3 1.875 -1.483 -2.082 1.875 -1.483 -2.082 -2.5 -4.1 8.3 0.0
O4 1.967 -1.093 -3.216 1.967 -1.093 -3.216 -0.4 1.7 -3.4 0.0
C5 0.640 -1.352 -1.222 0.640 -1.352 -1.222 24.5 -29.2 -23.4 0.0
C6 -0.153 -2.655 -1.278 -0.153 -2.655 -1.278 10.2 2.0 -3.6 0.0
O7 0.165 -3.617 -1.925 0.165 -3.617 -1.925 -2.6 -1.7 0.0 0.0
C8 -0.243 -0.228 -1.667 -0.243 -0.228 -1.667 232.9 -221.7 -149.6 0.0
C9 -0.972 0.360 -0.803 -1.037 0.441 -0.835 -444.9 528.8 -16.5 36.1
O10 -1.121 0.098 0.488 -1.121 0.098 0.488 38.5 -110.4 142.7 0.0
C11 -1.436 1.104 1.375 -1.436 1.104 1.375 6.4 17.4 -18.5 0.0
C12 -1.069 2.427 1.159 -1.069 2.427 1.159 -0.7 -4.9 -1.2 0.0
C13 -1.401 3.383 2.117 -1.401 3.383 2.117 0.2 -3.0 -0.1 0.0
C14 -2.076 3.019 3.274 -2.076 3.019 3.274 0.4 -2.9 -2.3 0.0
C15 -2.423 1.686 3.479 -2.423 1.686 3.479 0.3 3.0 -0.6 0.0
C16 -2.106 0.724 2.531 -2.106 0.724 2.531 -2.3 -7.8 -2.5 0.0
H17 4.449 -1.445 -2.558 4.449 -1.445 -2.558 0.3 -0.2 -0.5 0.0
H18 4.707 -2.885 -1.532 4.707 -2.885 -1.532 -1.2 0.4 -1.1 0.0
H19 3.769 -3.007 -3.048 3.769 -3.007 -3.048 -0.3 -0.7 -1.2 0.0
H20 0.927 -1.214 -0.178 0.927 -1.214 -0.178 1.6 0.4 0.7 0.0
H21 -1.078 -2.635 -0.679 -1.078 -2.635 -0.679 -2.9 -0.1 1.3 0.0
H22 -0.256 0.016 -2.717 -0.256 0.016 -2.717 -11.0 10.0 8.8 0.0
H23 -1.684 1.249 -1.153 -1.684 1.249 -1.153 147.3 -179.5 61.1 0.0
H24 -0.517 2.703 0.274 -0.517 2.703 0.274 -0.1 0.3 -1.5 0.0
H25 -1.117 4.412 1.955 -1.117 4.412 1.955 0.2 0.8 -0.2 0.0
H26 -2.327 3.765 4.014 -2.327 3.765 4.014 -0.5 1.1 1.2 0.0
H27 -2.947 1.394 4.378 -2.947 1.394 4.378 0.7 -0.5 -0.8 0.0
H28 -2.372 -0.314 2.667 -2.372 -0.314 2.667 0.6 1.1 0.1 0.0

Sum of the work: 36.1 kJ/mol. Energy above the relaxed shape: 37.9 kJ/mol

FC/N=C\C=C\[C@H]1CO1

atom x y z x0 y0 z0 Fx Fy Fz work
F1 0.429 2.571 0.809 0.451 2.579 0.841 108.5 -61.1 93.3 2.4
C2 -0.468 3.159 0.003 -0.495 3.152 -0.009 -126.6 28.2 -75.1 2.1
N3 -1.252 2.304 -0.825 -1.258 2.273 -0.810 18.5 -185.6 6.8 2.9
C4 -1.179 1.002 -0.826 -1.201 1.000 -0.806 -11.6 72.0 36.7 0.4
C5 -0.374 0.019 -0.026 -0.384 0.069 -0.025 83.1 461.4 132.7 11.2
C6 -0.509 -1.248 -0.211 -0.514 -1.246 -0.242 -92.9 -234.4 -142.6 2.2
C7 0.274 -2.273 0.449 0.273 -2.276 0.463 104.6 -79.1 94.7 0.7
C8 1.750 -2.374 0.213 1.723 -2.394 0.251 -155.2 -20.9 134.1 4.9
O9 1.197 -1.823 1.451 1.197 -1.818 1.445 23.8 -12.7 -89.8 0.2
H10 0.050 3.838 -0.651 0.046 3.829 -0.668 30.5 30.1 -28.8 0.0
H11 -1.155 3.734 0.624 -1.180 3.718 0.620 -9.3 0.3 3.9 0.1
H12 -1.879 0.495 -1.503 -1.880 0.511 -1.504 16.3 27.5 -0.3 0.2
H13 0.309 0.442 0.767 0.310 0.430 0.716 -77.7 -76.6 -107.4 3.2
H14 -1.210 -1.598 -0.977 -1.226 -1.607 -0.978 17.1 0.5 23.3 -0.2
H15 -0.254 -3.181 0.763 -0.263 -3.175 0.745 18.3 24.4 -32.2 0.3
H16 2.205 -3.336 0.377 2.206 -3.355 0.378 23.8 -6.5 -21.5 0.1
H17 2.201 -1.662 -0.438 2.199 -1.691 -0.420 29.1 32.7 -28.0 -0.8

Sum of the work: 30.0 kJ/mol. Energy above the relaxed shape: 29.9 kJ/mol

NS(=O)(=O)CF

atom x y z x0 y0 z0 Fx Fy Fz work
N1 0.197 0.738 1.250 0.206 0.719 1.264 15.3 -32.5 144.8 1.4
S2 0.631 -0.263 0.051 0.634 -0.287 0.053 62.3 -59.2 -50.9 0.8
O3 1.703 0.328 -0.694 1.689 0.314 -0.689 -51.4 -17.6 32.9 0.6
O4 0.718 -1.601 0.573 0.720 -1.609 0.582 -10.2 65.9 -15.2 -0.3
C5 -0.826 -0.263 -0.973 -0.821 -0.300 -0.981 23.9 -161.6 -77.7 3.4
F6 -1.105 0.978 -1.414 -1.085 0.955 -1.445 -11.1 34.8 -19.7 -0.2
H7 0.209 0.219 2.157 0.190 0.255 2.159 -0.3 84.3 -107.3 1.4
H8 0.729 1.606 1.248 0.725 1.584 1.254 -17.0 -35.3 8.4 0.4
H9 -0.597 -0.981 -1.821 -0.603 -0.970 -1.811 -18.3 97.2 78.0 1.0
H10 -1.653 -0.684 -0.397 -1.655 -0.662 -0.383 6.8 23.9 6.8 0.3

Sum of the work: 8.7 kJ/mol. Energy above the relaxed shape: 8.9 kJ/mol